Calculated conformers (isolated molecules, atoms numbered as in the SMILES, hydrogens last, ±0.4 kJ/mol)

COCNc1ccnnc1N[C@H]([C@@H](CO)N(C)C)[N+](=O)[O-]

conformer: shape | relative energy (kJ/mol)
1: C1-O2-C3-N4 180°; O2-C3-N4-C5 -67°; C3-N4-C5-C6 -3°; N9-C10-N11-C12 6°; C10-N11-C12-C13 -99°; hydrogen bond O15-H···N9 1.94 Å | 0.00
2: C1-O2-C3-N4 -67°; O2-C3-N4-C5 -96°; C3-N4-C5-C6 -142°; N9-C10-N11-C12 14°; C10-N11-C12-C13 -110°; hydrogen bond N11-H···O2 1.91 Å; hydrogen bond O15-H···N9 1.95 Å | 7.04
3: C1-O2-C3-N4 72°; O2-C3-N4-C5 -165°; C3-N4-C5-C6 -102°; N9-C10-N11-C12 23°; C10-N11-C12-C13 -169°; hydrogen bond O15-H···N16 2.10 Å | 16.92
4: C1-O2-C3-N4 -176°; O2-C3-N4-C5 81°; C3-N4-C5-C6 -12°; N9-C10-N11-C12 -1°; C10-N11-C12-C13 -86° | 16.97
5: C1-O2-C3-N4 179°; O2-C3-N4-C5 -103°; C3-N4-C5-C6 -140°; N9-C10-N11-C12 -12°; C10-N11-C12-C13 -76°; hydrogen bond N11-H···O2 1.97 Å; hydrogen bond O15-H···O21 2.10 Å | 23.95

CC#CC[SiH2]CN

1: C3-C4-Si5-C6 -49°; C4-Si5-C6-N7 -44°; Si5-C6-N7-H17 -172° | 0.00
2: C3-C4-Si5-C6 -65°; C4-Si5-C6-N7 -65°; Si5-C6-N7-H17 -67° | 1.26
3: C3-C4-Si5-C6 -180°; C4-Si5-C6-N7 62°; Si5-C6-N7-H17 -178° | 3.31
4: C3-C4-Si5-C6 -58°; C4-Si5-C6-N7 171°; Si5-C6-N7-H17 -64° | 4.32
5: C3-C4-Si5-C6 58°; C4-Si5-C6-N7 172°; Si5-C6-N7-H17 -65° | 4.35